Car of single atoms of C and N, C22N4, calculated

Start (Å):
C (-4.93, -0.11, -0.03); C (-3.57, 0.02, 0.08); C (-2.12, 0.13, 0.04); C (-0.51, -0.05, -0.07); C (0.85, 0.03, -0.06); C (2.28, 0.08, -0.06); C (3.75, -0.07, 0.04); C (5.04, 0.22, 0.15); C (4.92, 1.76, -0.00); C (3.82, 2.01, -0.07); C (2.36, 2.12, 0.12); C (1.67, 3.38, -0.05); C (0.55, 3.97, -0.04); C (-0.87, 4.09, -0.08); C (-2.13, 3.62, -0.08); C (-2.83, 2.35, 0.00); C (-4.06, 1.97, 0.04); C (-5.06, 1.47, 0.01); N (-1.58, -1.56, 0.01); N (-4.51, -1.49, 0.02); N (-3.71, -2.76, 0.05); N (-2.30, -2.72, -0.11); C (4.37, -1.42, 0.04); C (1.59, -1.47, -0.04); C (2.25, -2.76, -0.01); C (3.72, -2.76, 0.03)

Relaxed: C22N2 and N2 (nitrogen)
Energy released: 3154 kJ/mol, ±2%

Relaxed positions (Å):
C -2.95 0.95 -0.07
C -2.29 -0.23 -0.01
C -1.59 -1.23 0.05
C -0.70 -2.32 0.11
C 0.71 -2.29 0.14
C 1.90 -1.57 0.13
C 3.11 -0.80 0.11
C 3.13 0.62 0.05
C 3.08 1.83 0.00
C 2.81 3.16 -0.06
C 2.37 4.30 -0.11
C 1.49 5.33 -0.17
C 0.45 5.97 -0.22
C -0.91 6.06 -0.25
C -2.06 5.65 -0.26
C -2.96 4.62 -0.23
C -3.37 3.47 -0.19
C -3.30 2.12 -0.13
N -1.22 -3.56 0.15
N -4.52 -3.16 -0.01
N -5.56 -2.84 -0.11
N -1.65 -4.59 0.18
C 4.23 -1.65 0.16
C 1.91 -2.97 0.19
C 3.02 -3.91 0.24
C 3.89 -2.91 0.21

Heated to 2200 K, 1.5 ps at each temperature: C22 and 2 N2

* * *

Heart of single atoms of C, C20

Start (Å):
C -0.01 1.57 0.06
C 0.76 2.99 0.01
C 2.10 3.71 -0.02
C 3.60 3.62 -0.07
C 4.77 2.56 -0.17
C 5.05 1.28 -0.00
C 4.57 -0.22 0.05
C 3.60 -1.51 0.07
C 2.46 -2.50 0.02
C 1.44 -3.50 0.07
C 0.33 -4.72 0.05
C -1.36 -3.49 -0.00
C -2.53 -2.56 -0.07
C -3.57 -1.44 0.06
C -4.65 -0.22 -0.01
C -5.02 1.14 0.04
C -4.72 2.57 0.03
C -3.67 3.77 -0.05
C -2.03 3.66 0.01
C -0.68 2.94 -0.06

Relaxed: C20
Energy released: 3031 kJ/mol, ±2%

* * *

Ladder of single atoms of Be and O, Be7O10

Start (Å):
Be (0.03, -0.02, 0.10); O (-0.04, 1.66, 0.11); O (0.01, 3.23, -0.15); O (-0.09, 4.67, 0.01); Be (0.04, 6.25, -0.05); O (-0.12, 7.80, -0.01); Be (0.03, 9.31, -0.00); O (3.36, 0.02, -0.05); Be (3.31, 1.50, -0.02); Be (3.38, 3.23, 0.02); O (3.29, 4.67, 0.03); O (3.28, 6.21, 0.05); O (3.24, 7.73, 0.01); O (3.30, 9.36, -0.07); Be (1.67, 1.74, -0.06); Be (1.64, 4.95, -0.04); O (1.61, 8.00, -0.09)

Relaxed: Be7O8 and O2
Energy released: 30.0 eV, ±2%

* * *

Ladder of single atoms of Ca and F, Ca9F8

Start (Å):
Ca 0.04 -0.02 -0.02
Ca -0.03 2.28 -0.15
Ca 0.04 4.45 0.03
Ca -0.03 6.44 0.08
Ca -0.06 8.64 0.06
Ca -0.07 10.74 0.00
Ca 0.02 12.88 0.03
F 4.57 -0.06 -0.05
F 4.64 2.16 0.05
F 4.51 4.40 -0.06
F 4.51 6.52 0.01
F 4.55 8.74 0.07
F 4.51 10.77 -0.05
F 4.53 13.04 -0.05
Ca 2.20 2.42 0.06
F 2.25 6.95 0.05
Ca 2.37 11.18 0.05

Relaxed: Ca9F8
Energy released: 60.8 eV, ±2%

* * *

Pair of linked rings of single atoms of Cl and Na, Na10Cl14

Start (Å):
Na 4.51 0.02 0.10
Cl 3.68 2.16 -0.00
Cl 2.06 3.58 -0.03
Cl 0.14 4.35 -0.08
Na -2.27 3.98 -0.08
Cl -3.66 2.17 0.01
Na -4.20 0.02 0.00
Cl -3.70 -2.20 -0.12
Cl -2.14 -3.83 0.10
Cl -0.03 -4.21 -0.02
Cl 2.11 -3.68 -0.04
Na 3.70 -2.05 0.00
Cl 9.00 0.04 -0.00
Na 8.28 -0.04 2.20
Cl 6.71 -0.02 3.66
Na 4.52 0.05 4.28
Cl 2.22 -0.06 3.77
Na 0.67 0.04 2.11
Na 0.16 0.16 0.04
Na 0.77 0.00 -2.12
Cl 2.26 0.00 -3.83
Na 4.50 0.04 -4.41
Cl 6.56 0.07 -3.72
Cl 8.14 0.04 -2.16

Relaxed: Na10Cl14
Energy released: 24.2 eV, ±2%

Relaxed positions (Å):
Na (3.62, 2.16, -1.47); Cl (6.23, 2.50, -1.94); Cl (0.97, 2.13, -1.09); Cl (-3.47, 1.20, -0.22); Na (-1.39, 2.73, -0.11); Cl (-0.81, 2.34, 2.42); Na (-2.62, 0.48, 2.21); Cl (-2.67, -2.08, 1.76); Cl (-0.90, -2.27, -1.74); Cl (2.00, -3.74, -1.39); Cl (3.87, -3.86, -0.71); Na (4.17, -0.92, 0.46); Cl (8.95, 1.85, 1.95); Na (6.57, 2.55, 0.62); Cl (4.16, 1.73, 1.19); Na (1.52, 1.52, 1.57); Cl (1.60, -1.11, 1.13); Na (-0.37, -2.79, 0.81); Na (-3.10, -1.31, -0.73); Na (1.09, -0.54, -1.55); Cl (3.66, -0.41, -2.20); Na (6.27, -0.10, -2.23); Cl (6.68, -1.63, -0.12); Cl (7.98, 0.21, 1.04)

Heated to 2200 K, 1.5 ps at each temperature: Na8Cl10, Na2Cl2 and Cl2

* * *

Snake of single atoms of S and Zn, Zn4S8

Start (Å):
S -0.15 0.01 -0.03
Zn 1.05 1.77 -0.16
Zn 2.68 2.63 -0.02
S 4.09 1.49 0.05
Zn 5.26 -0.33 -0.04
S 6.39 -1.97 -0.02
S 7.99 -2.57 0.03
S 9.43 -1.09 0.11
S 10.55 0.59 0.09
S 11.64 2.07 0.05
Zn 13.46 2.42 -0.02
S 14.69 0.70 0.01

Relaxed: Zn2S4, ZnS3 and ZnS
Energy released: 11.6 eV, ±2%

Heated to 2200 K, 1.5 ps at each temperature: Zn3S7 and ZnS